## Reaction energies (calculated, gas phase, 298.15 K, from a machine-learned potential, ±0.9 kcal/mol)

reaction                                                                                                                    type                                        heat of reaction (kcal/mol)
CC(C)(C)c1ccc2ccc([N+](=O)[O-])cc2n1 + chlorine (ClCl) → CC(C)(C)c1cc(Cl)c2ccc([N+](=O)[O-])cc2n1 + hydrogen chloride (Cl)  chlorination of the aromatic ring           -29.0
CC(C)(C)c1ccc2ccc([N+](=O)[O-])cc2n1 + 3 hydrogen ([H][H]) → CC(C)(C)c1ccc2ccc(N)cc2n1 + 2 water (O)                        reduction of the nitro group with hydrogen  -110.4
CC(C)(C)c1ccc2ccc([N+](=O)[O-])nc2c1 + chlorine (ClCl) → CC(C)(CCl)c1ccc2ccc([N+](=O)[O-])nc2c1 + hydrogen chloride (Cl)    chlorination of a saturated carbon          -28.0
CC(C)(C)c1ccc2ccc([N+](=O)[O-])nc2c1 + methane (C) → ethane (CC) + CC(C)c1ccc2ccc([N+](=O)[O-])nc2c1                        exchange of groups with methane             4.0
CC(C)(C)c1ccc2ccccc2n1 + chlorine (ClCl) → CC(C)(C)c1nc2ccccc2cc1Cl + hydrogen chloride (Cl)                                chlorination of the aromatic ring           -25.2
CC(C)(C)c1ccc2ccccc2n1 + chlorine (ClCl) → CC(C)(C)c1cc(Cl)c2ccccc2n1 + hydrogen chloride (Cl)                              chlorination of the aromatic ring           -29.7
CC(C)(C)c1ccc2cccnc2c1 + chlorine (ClCl) → CC(C)(C)c1cc(Cl)c2cccnc2c1 + hydrogen chloride (Cl)                              chlorination of the aromatic ring           -28.7
CC(C)(C)c1ccc2cccnc2c1 + chlorine (ClCl) → CC(C)(CCl)c1ccc2cccnc2c1 + hydrogen chloride (Cl)                                chlorination of a saturated carbon          -28.3